**Conformers (calculated, gas phase, atoms numbered as in the SMILES, hydrogens last, ±0.4 kJ/mol)**

CC[C@H](CO)[C@H]1C[C@](N)(Cl)CCC[C@@H]1NC(=O)c1ccccn1:

conformer	shape	energy above the lowest (kJ/mol)
1	C1-C2-C3-C4 -57°; C2-C3-C4-O5 -53°; C3-C4-O5-H32 66°; C2-C3-C6-C7 64°; C7-C8-N9-H36 -175°; hydrogen bond N9-H···O5 1.97 Å	0.0
2	C1-C2-C3-C4 60°; C2-C3-C4-O5 -86°; C3-C4-O5-H32 58°; C2-C3-C6-C7 173°; C7-C8-N9-H36 -57°	7.3
3	C1-C2-C3-C4 -163°; C2-C3-C4-O5 171°; C3-C4-O5-H32 77°; C2-C3-C6-C7 72°; C7-C8-N9-H36 176°; hydrogen bond O5-H···N9 2.00 Å	7.9
4	C1-C2-C3-C4 -77°; C2-C3-C4-O5 -71°; C3-C4-O5-H32 -78°; C2-C3-C6-C7 44°; C7-C8-N9-H36 -65°; hydrogen bond O5-H···N9 2.07 Å	14.1
5	C1-C2-C3-C4 60°; C2-C3-C4-O5 49°; C3-C4-O5-H32 177°; C2-C3-C6-C7 168°; C7-C8-N9-H36 -55°	19.8

CC[C@H](CO)C[C@H](N)c1ccccc1:

conformer	shape	energy above the lowest (kJ/mol)
1	C1-C2-C3-C4 -71°; C2-C3-C4-O5 164°; C3-C4-O5-H23 71°; C2-C3-C6-C7 -172°; C3-C6-C7-N8 -79°; hydrogen bond O5-H···N8 1.86 Å	0.0
2	C1-C2-C3-C4 -172°; C2-C3-C4-O5 -56°; C3-C4-O5-H23 -66°; C2-C3-C6-C7 67°; C3-C6-C7-N8 63°; hydrogen bond O5-H···N8 1.86 Å	6.3
3	C1-C2-C3-C4 -72°; C2-C3-C4-O5 167°; C3-C4-O5-H23 -56°; C2-C3-C6-C7 -171°; C3-C6-C7-N8 176°	11.7
4	C1-C2-C3-C4 63°; C2-C3-C4-O5 164°; C3-C4-O5-H23 -53°; C2-C3-C6-C7 -167°; C3-C6-C7-N8 175°	12.5
5	C1-C2-C3-C4 -174°; C2-C3-C4-O5 67°; C3-C4-O5-H23 -172°; C2-C3-C6-C7 51°; C3-C6-C7-N8 -177°	13.0

CC[C@H](CO)ON(c1nncc2c1CNCS2)[C@@H](O)OC(F)(F)F:

conformer	shape	energy above the lowest (kJ/mol)
1	C1-C2-C3-C4 178°; C2-C3-C4-O5 -60°; C3-C4-O5-H33 -63°; C2-C3-O6-N7 -163°; C3-O6-N7-C8 -101°; hydrogen bond O5-H···N9 2.05 Å	0.0
2	C1-C2-C3-C4 64°; C2-C3-C4-O5 -66°; C3-C4-O5-H33 -66°; C2-C3-O6-N7 -165°; C3-O6-N7-C8 90°; hydrogen bond O5-H···O20 2.15 Å; hydrogen bond O19-H···O6 2.09 Å	7.1
3	C1-C2-C3-C4 -169°; C2-C3-C4-O5 67°; C3-C4-O5-H33 77°; C2-C3-O6-N7 -164°; C3-O6-N7-C8 97°; hydrogen bond O19-H···O6 2.08 Å	10.8
4	C1-C2-C3-C4 52°; C2-C3-C4-O5 -71°; C3-C4-O5-H33 -57°; C2-C3-O6-N7 -73°; C3-O6-N7-C8 -102°	17.7
5	C1-C2-C3-C4 -180°; C2-C3-C4-O5 -60°; C3-C4-O5-H33 -65°; C2-C3-O6-N7 -162°; C3-O6-N7-C8 -100°; hydrogen bond O5-H···N9 2.07 Å	17.8

CC[C@H](CO)c1cc([C@@H](C)c2ccccc2)ccc1[Si](C)(C)C:

conformer	shape	energy above the lowest (kJ/mol)
1	C1-C2-C3-C4 -179°; C2-C3-C4-O5 -63°; C3-C4-O5-H32 -64°; C2-C3-C6-C7 44°; C7-C8-C9-C10 175°	0.0
2	C1-C2-C3-C4 180°; C2-C3-C4-O5 65°; C3-C4-O5-H32 -70°; C2-C3-C6-C7 48°; C7-C8-C9-C10 172°	0.9
3	C1-C2-C3-C4 -177°; C2-C3-C4-O5 -63°; C3-C4-O5-H32 -65°; C2-C3-C6-C7 45°; C7-C8-C9-C10 -5°	2.5
4	C1-C2-C3-C4 -58°; C2-C3-C4-O5 -53°; C3-C4-O5-H32 -176°; C2-C3-C6-C7 57°; C7-C8-C9-C10 -18°	7.4
5	C1-C2-C3-C4 -177°; C2-C3-C4-O5 -62°; C3-C4-O5-H32 -60°; C2-C3-C6-C7 40°; C7-C8-C9-C10 -83°	8.3

CC[C@H](CO)c1nc[nH]n1:

conformer	shape	energy above the lowest (kJ/mol)
1	C1-C2-C3-C4 -173°; C2-C3-C4-O5 -56°; C3-C4-O5-H19 -51°; C2-C3-C6-N7 75°; hydrogen bond O5-H···N7 2.07 Å	0.0
2	C1-C2-C3-C4 59°; C2-C3-C4-O5 166°; C3-C4-O5-H19 62°; C2-C3-C6-N7 153°; hydrogen bond O5-H···N7 2.07 Å	3.4
3	C1-C2-C3-C4 -69°; C2-C3-C4-O5 167°; C3-C4-O5-H19 56°; C2-C3-C6-N7 161°; hydrogen bond O5-H···N7 2.02 Å	3.7
4	C1-C2-C3-C4 74°; C2-C3-C4-O5 -63°; C3-C4-O5-H19 -57°; C2-C3-C6-N7 98°; hydrogen bond O5-H···N7 2.05 Å	7.1
5	C1-C2-C3-C4 -69°; C2-C3-C4-O5 170°; C3-C4-O5-H19 45°; C2-C3-C6-N7 10°; hydrogen bond O5-H···N10 2.08 Å	9.4

CC[C@H](C[P@](C)[C@H]1CC[C@H](CCO)N1)C(=O)O:

conformer	shape	energy above the lowest (kJ/mol)
1	C1-C2-C3-C4 -175°; C2-C3-C4-P5 65°; C3-C4-P5-C6 -174°; C4-P5-C7-C8 -85°; C9-C10-C11-C12 174°; hydrogen bond O13-H···N14 2.03 Å	0.0
2	C1-C2-C3-C4 67°; C2-C3-C4-P5 87°; C3-C4-P5-C6 -81°; C4-P5-C7-C8 173°; C9-C10-C11-C12 -172°; hydrogen bond O13-H···N14 1.98 Å	9.3
3	C1-C2-C3-C4 62°; C2-C3-C4-P5 168°; C3-C4-P5-C6 -87°; C4-P5-C7-C8 172°; C9-C10-C11-C12 -60°; hydrogen bond O13-H···N14 1.95 Å	10.4
4	C1-C2-C3-C4 -179°; C2-C3-C4-P5 174°; C3-C4-P5-C6 70°; C4-P5-C7-C8 178°; C9-C10-C11-C12 179°	16.3
5	C1-C2-C3-C4 58°; C2-C3-C4-P5 60°; C3-C4-P5-C6 -158°; C4-P5-C7-C8 -70°; C9-C10-C11-C12 65°	23.7